Enthalpies of isomers of C15H21N3OS2 (computed, gas phase, 298.15 K, machine-learned potential, ±0.3 kcal/mol):

| isomer | enthalpy above the lowest of these (kcal/mol) |
| --- | --- |
| CN(c1cncc2c1OCC2)[C@]12CNCS[C@@H]1CCCS2 | 2.2 |
| CN(c1cncc2c1OCC2)[C@]12CNCS[C@H]1CCCS2 | 0.0 |